Computed acidities of NC1CCC(=O)C(F)C1 (gas phase, 298.15 K, machine-learned potential, ±0.5 kcal/mol):

ion formed: atom, deprotonation enthalpy (kcal/mol)
- NC1C[CH-]C(=O)C(F)C1: C, 360.5
- NC1CCC(=O)[C-](F)C1: C, 363.2
- [NH-]C1CCC(=O)C(F)C1: N, 378.9